Enthalpies of isomers (calculated, isolated molecules, 298.15 K, ±0.9 kJ/mol)

C14H21ClN2O3

| isomer | ΔH relative to the lowest isomer listed (kJ/mol) |
| --- | --- |
| C=CN(C(C)=O)[C@@]1(C(=O)O[C@H]2CC[C@H](Cl)C2)CCNC1 | 0 |
| C=CN(C(C)=O)[C@@]1(C(=O)O[C@H]2CC[C@@H](Cl)C2)CCNC1 | 1 |
| C=CN(C(C)=O)[C@@]1(C(=O)O[C@@H]2CC[C@@H](Cl)C2)CCNC1 | 1 |
| C=CN(C(C)=O)[C@@]1(C(=O)O[C@@H]2CC[C@H](Cl)C2)CCNC1 | 6 |

C8H14O3

| isomer | ΔH relative to the lowest isomer listed (kJ/mol) |
| --- | --- |
| CC(=O)O[C@@H](O)/C=C/C(C)C | 0 |
| CC(=O)O[C@@H](O)/C=C\C(C)C | 7 |

C7H12O4

| isomer | ΔH relative to the lowest isomer listed (kJ/mol) |
| --- | --- |
| O=C1OC[C@@H](CO)[C@@H]1CCO | 0 |
| O=C1OC[C@@H](CO)[C@H]1CCO | 7 |

C13H16O

| isomer | ΔH relative to the lowest isomer listed (kJ/mol) |
| --- | --- |
| c1ccc2c(c1)OC[C@@H]1CCCC[C@@H]21 | 0 |
| c1ccc2c(c1)OC[C@@H]1CCCC[C@H]21 | 2 |

C12H16F3N3

| isomer | ΔH relative to the lowest isomer listed (kJ/mol) |
| --- | --- |
| CC(C)(N)[C@@]1(C#N)C[C@@H](C#N)CC[C@H]1C(F)(F)F | 0 |
| CC(C)(N)[C@@]1(C#N)C[C@H](C#N)CC[C@H]1C(F)(F)F | 10 |
| CC(C)(N)[C@@]1(C#N)C[C@H](C#N)CC[C@@H]1C(F)(F)F | 13 |

C4H9BO4

| isomer | ΔH relative to the lowest isomer listed (kJ/mol) |
| --- | --- |
| CO[C@@H](O)/C=C\B(O)O | 0 |
| CO[C@@H](O)/C=C/B(O)O | 4 |